Bond dissociation enthalpies of O=CCC=NCO (calculated, isolated molecules, 298.15 K, from a machine-learned potential, ±0.019 eV)

{"bond": "O-H", "radicals_formed": "[O]CN=CCC=O + [H]", "bond_dissociation_enthalpy_ev": 4.521}
{"bond": "C-H", "radicals_formed": "O=CC[C]=NCO + [H]", "bond_dissociation_enthalpy_ev": 4.223}
{"bond": "C-H", "radicals_formed": "O=[C]CC=NCO + [H]", "bond_dissociation_enthalpy_ev": 3.880}
{"bond": "C-O", "radicals_formed": "[CH2]N=CCC=O + [OH]", "bond_dissociation_enthalpy_ev": 3.689}
{"bond": "C-H", "radicals_formed": "O=C[CH]C=NCO + [H]", "bond_dissociation_enthalpy_ev": 3.639}
{"bond": "C-C", "radicals_formed": "[CH2]C=O + [CH]=NCO", "bond_dissociation_enthalpy_ev": 3.590}
{"bond": "C-H", "radicals_formed": "O=CCC=N[CH]O + [H]", "bond_dissociation_enthalpy_ev": 3.378}
{"bond": "C-N", "radicals_formed": "[N]=CCC=O + [CH2]O", "bond_dissociation_enthalpy_ev": 3.260}
{"bond": "C-C", "radicals_formed": "[CH]=O + [CH2]C=NCO", "bond_dissociation_enthalpy_ev": 3.097}